Computed bond strengths (isolated molecules, 298.15 K, some bonds left out, from a machine-learned potential, ±2 kJ/mol)

c1cnc2c(c1)SCO2

bond: radicals formed | bond dissociation enthalpy (kJ/mol)
C-H: [c]1cnc2c(c1)SCO2 + [H] (hydrogen atom) | 479
C-H: [c]1ccnc2c1SCO2 + [H] (hydrogen atom) | 473
C-H: [c]1ccc2c(n1)OCS2 + [H] (hydrogen atom) | 457
C-H: [CH]1Oc2ncccc2S1 + [H] (hydrogen atom) | 375

CC(=O)NC(C)(C)CO

O-H: CC(=O)NC(C)(C)C[O] + [H] (hydrogen atom) | 445
C-H: [CH2]C(C)(CO)NC(C)=O + [H] (hydrogen atom) | 432
C-O: [CH2]C(C)(C)NC(C)=O + [OH] (hydroxyl radical) | 413
C-H: [CH2]C(=O)NC(C)(C)CO + [H] (hydrogen atom) | 412
C-N: CC([NH])=O + C[C](C)CO | 407
C-N: C[C]=O (acetyl radical) + CC(C)([NH])CO | 403
C-H: CC(=O)NC(C)(C)[CH]O + [H] (hydrogen atom) | 392
C-C: [CH3] (methyl radical) + CC(C)(CO)N[C]=O | 372
C-C: C[C](C)NC(C)=O + [CH2]O | 354
C-C: C[C](CO)NC(C)=O + [CH3] (methyl radical) | 352